## Calculated geometry (gas phase, Å, at the energy minimum)

31
C9H15ClF3NO2
H 3.3057 -1.3166 -0.4226
H -0.9676 -2.3979 -1.1407
C 1.8400 0.2049 -0.5804
H -1.4191 2.1335 1.0260
C -0.4368 -0.3206 -1.6314
C -1.5458 -1.7979 1.5658
F -0.0329 3.9966 -0.5098
C -1.1771 -1.3814 -0.8090
H -2.2623 -1.2321 -0.8635
C -0.4064 0.2328 0.7200
F 1.9283 3.2257 -0.8981
H 2.3479 0.8634 0.1210
H -1.1297 0.3271 -2.1618
C 0.7360 2.9220 -0.3893
C -1.6611 1.0841 0.8939
Cl 2.5464 0.5426 -2.1960
H 0.2377 -0.7508 -2.3663
O 0.1331 1.9063 -1.0235
C 2.2327 -1.2414 -0.2638
H -2.2016 0.7599 1.7813
F 0.9277 2.6960 0.9196
C 0.3352 0.5319 -0.6106
H -2.3270 0.9986 0.0355
H 0.2506 0.3599 1.5807
N -0.6878 -1.2006 0.5588
H -1.5565 -2.8777 1.4236
H 1.7455 -1.9114 -0.9801
H -1.1491 -1.5881 2.5586
O 1.9706 -1.6128 1.0629
H 1.0023 -1.7194 1.0842
H -2.5789 -1.4366 1.5150
SMILES: C[C@H]1N(C)CC[C@]1(OC(F)(F)F)[C@H](Cl)CO